Enthalpies of isomers (calculated, isolated molecules, 298.15 K)

C6H8N4O (±0.2 kcal/mol)

isomer,ΔH relative to the lowest isomer listed (kcal/mol)
CNc1cnnc(/C=N/O)c1,0.0
CNc1cnnc(/C=N\O)c1,0.7

C14H23N4OP (±0.3 kcal/mol)

isomer,ΔH relative to the lowest isomer listed (kcal/mol)
CP(C)N(N)[C@@]1(C)CNCC[C@H]1C(=O)c1ccncc1,2.1
CP(C)N(N)[C@@]1(C)CNCC[C@@H]1C(=O)c1ccncc1,0.0

C13H19N3O2S (±0.3 kcal/mol)

isomer,ΔH relative to the lowest isomer listed (kcal/mol)
O=S(=O)(N[C@@H]1CN[C@@H]2CCCN[C@@H]21)c1ccccc1,0.0
O=S(=O)(N[C@@H]1CN[C@@H]2CCCN[C@H]21)c1ccccc1,2.7
O=S(=O)(N[C@@H]1CN[C@H]2CCCN[C@H]21)c1ccccc1,1.7
O=S(=O)(N[C@@H]1CN[C@H]2CCCN[C@@H]21)c1ccccc1,1.4

C14H20N2O2S (±0.8 kcal/mol)

isomer,ΔH relative to the lowest isomer listed (kcal/mol)
C#C[C@@H]1C[C@](CO)(CCc2cc(CCO)[nH]n2)[C@H]1S,63.7
O=S(=O)(Nc1ccccc1)[C@@H]1NCC[C@@H]2CCC[C@H]21,0.0
O=S(=O)(c1ccncn1)[C@@H]1CC[C@@H]2CCCCC[C@H]21,8.5
OCC[C@@]12CCSC[C@@H]1[C@H](/C=C/c1nnco1)CC2,29.3
CC(=O)c1ccncc1S[C@@]1(CCO)CCCNC1,9.2
C[C@@H]1C[C@@](O)(CSc2cc3c(c(O)n2)CC3)CCN1,13.7

C13H14O3 (±0.3 kcal/mol)

isomer,ΔH relative to the lowest isomer listed (kcal/mol)
Cc1ccc(CC(=O)/C=C(/O)[C@@H]2CO2)cc1,6.1
Cc1ccc(CC(=O)/C=C(\O)[C@@H]2CO2)cc1,0.0

C15H20FN5O (±0.3 kcal/mol)

isomer,ΔH relative to the lowest isomer listed (kcal/mol)
CC(=O)Nc1cc(C#N)cc(N(C)[C@@H]2CC[C@@H](N)N[C@@H]2F)c1,0.0
CC(=O)Nc1cc(C#N)cc(N(C)[C@@H]2CC[C@H](N)N[C@@H]2F)c1,0.9
CC(=O)Nc1cc(C#N)cc(N(C)[C@@H]2CC[C@@H](N)N[C@H]2F)c1,7.6
CC(=O)Nc1cc(C#N)cc(N(C)[C@@H]2CC[C@H](N)N[C@H]2F)c1,3.4

C7H11N5 (±0.5 kcal/mol)

isomer,ΔH relative to the lowest isomer listed (kcal/mol)
C1C[C@@H]2Cc3[nH]nnc3N[C@@H]2N1,35.9
C#CN(N)c1nn[nH]c1C(C)C,100.7
C=Cc1nc(N)nc(N(C)C)n1,0.0
C(=C\[C@@H]1CCNC1)/c1nn[nH]n1,54.1
CC(C)[C@@H](C)n1nnnc1C#N,44.7
C1C[C@@H]2NCc3[nH]nnc3[C@@H]2N1,39.2
CNC[C@@H]1Cc2nncnc2N1,36.8

C7H14O2 (±0.19 kcal/mol)

isomer,ΔH relative to the lowest isomer listed (kcal/mol)
OC[C@@H]1CCCC[C@H]1O,0.0
OC[C@@H]1CCCC[C@@H]1O,0.8